Enthalpies of homolysis (calculated, isolated molecules, 298.15 K, ±0.6 kcal/mol)

CC(=O)OCS(=O)(=O)NCC=O:

bond: radicals formed, enthalpy of homolysis (kcal/mol)
C-C: methyl radical ([CH3]) + O=[C]OCS(=O)(=O)NCC=O, 98.3
C-O: acetyl radical (C[C]=O) + [O]CS(=O)(=O)NCC=O, 100.9
C-O: CC([O])=O + [CH2]S(=O)(=O)NCC=O, 89.0
C-S: [CH2]OC(C)=O + O=CCN[S](=O)=O, 72.2
N-S: CC(=O)OC[S](=O)=O + [NH]CC=O, 76.6
C-N: CC(=O)OCS([NH])(=O)=O + [CH2]C=O, 85.6
C-C: [CH2]NS(=O)(=O)COC(C)=O + formyl radical ([CH]=O), 80.0
C-H: [CH2]C(=O)OCS(=O)(=O)NCC=O + hydrogen atom ([H]), 99.0
C-H: CC(=O)O[CH]S(=O)(=O)NCC=O + hydrogen atom ([H]), 99.7
N-H: CC(=O)OCS(=O)(=O)[N]CC=O + hydrogen atom ([H]), 107.5
C-H: CC(=O)OCS(=O)(=O)N[CH]C=O + hydrogen atom ([H]), 82.7
C-H: CC(=O)OCS(=O)(=O)NC[C]=O + hydrogen atom ([H]), 92.6

Cc1ccc(CC(=O)C(=O)CC=O)cc1:

C-C: methyl radical ([CH3]) + O=CCC(=O)C(=O)Cc1cc[c]cc1, 103.5
C-C: Cc1cc[c]cc1 + [CH2]C(=O)C(=O)CC=O, 95.9
C-C: [CH2]c1ccc(C)cc1 + O=[C]C(=O)CC=O, 71.0
C-C: Cc1ccc(C[C]=O)cc1 + O=[C]CC=O, 74.9
C-C: Cc1ccc(CC(=O)[C]=O)cc1 + [CH2]C=O, 74.8
C-C: [CH2]C(=O)C(=O)Cc1ccc(C)cc1 + formyl radical ([CH]=O), 74.7
C-H: [CH2]c1ccc(CC(=O)C(=O)CC=O)cc1 + hydrogen atom ([H]), 89.4
C-H: Cc1[c]cc(CC(=O)C(=O)CC=O)cc1 + hydrogen atom ([H]), 112.5
C-H: Cc1c[c]c(CC(=O)C(=O)CC=O)cc1 + hydrogen atom ([H]), 112.8
C-H: Cc1ccc([CH]C(=O)C(=O)CC=O)cc1 + hydrogen atom ([H]), 81.1
C-H: Cc1ccc(CC(=O)C(=O)[CH]C=O)cc1 + hydrogen atom ([H]), 90.8
C-H: Cc1ccc(CC(=O)C(=O)C[C]=O)cc1 + hydrogen atom ([H]), 89.4